**Conformers (calculated, gas phase, atoms numbered as in the SMILES, hydrogens last, ±0.4 kJ/mol)**

CC(=O)O[C@@H]1C[C@@H]1[N+](=O)[O-]

conformer,shape,energy above the lowest (kJ/mol)
1,C1-C2-O4-C5 -176°; C2-O4-C5-C6 145°; C6-C7-N8-O9 -24°,0.00
2,C1-C2-O4-C5 -4°; C2-O4-C5-C6 155°; C6-C7-N8-O9 -3°,28.79
3,C1-C2-O4-C5 -2°; C2-O4-C5-C6 -80°; C6-C7-N8-O9 -6°,34.14

CC(=O)O[C@@H]1C[C@@H]1c1ccc(C#N)cc1

conformer,shape,energy above the lowest (kJ/mol)
1,C1-C2-O4-C5 -176°; C2-O4-C5-C6 158°; C6-C7-C8-C9 29°,0.00
2,C1-C2-O4-C5 179°; C2-O4-C5-C6 -89°; C6-C7-C8-C9 42°,8.35
3,C1-C2-O4-C5 178°; C2-O4-C5-C6 -90°; C6-C7-C8-C9 33°,8.42
4,C1-C2-O4-C5 -179°; C2-O4-C5-C6 -88°; C6-C7-C8-C9 37°,8.44

CC(=O)O[C@@H]1C[C@H]1c1ccc(C#N)cc1

conformer,shape,energy above the lowest (kJ/mol)
1,C1-C2-O4-C5 -179°; C2-O4-C5-C6 156°; C6-C7-C8-C9 128°,0.00
2,C1-C2-O4-C5 -178°; C2-O4-C5-C6 160°; C6-C7-C8-C9 30°,2.33
3,C1-C2-O4-C5 179°; C2-O4-C5-C6 -94°; C6-C7-C8-C9 -149°,3.41
4,C1-C2-O4-C5 178°; C2-O4-C5-C6 -90°; C6-C7-C8-C9 -39°,7.23
5,C1-C2-O4-C5 -179°; C2-O4-C5-C6 -90°; C6-C7-C8-C9 -40°,7.31

CC(=O)O[C@@H]1C[C@@H]1c1ccc(C(F)(F)F)cc1

conformer,shape,energy above the lowest (kJ/mol)
1,C1-C2-O4-C5 -175°; C2-O4-C5-C6 158°; C6-C7-C8-C9 -152°; C10-C11-C12-F13 161°,0.00
2,C1-C2-O4-C5 179°; C2-O4-C5-C6 -90°; C6-C7-C8-C9 38°; C10-C11-C12-F13 100°,8.30
3,C1-C2-O4-C5 179°; C2-O4-C5-C6 -90°; C6-C7-C8-C9 -145°; C10-C11-C12-F13 -24°,8.35
4,C1-C2-O4-C5 178°; C2-O4-C5-C6 -91°; C6-C7-C8-C9 -138°; C10-C11-C12-F13 -171°,8.37
5,C1-C2-O4-C5 178°; C2-O4-C5-C6 -90°; C6-C7-C8-C9 -143°; C10-C11-C12-F13 100°,8.42